**Computed conformers (gas phase, atoms numbered as in the SMILES, hydrogens last, from a machine-learned potential, ±0.1 kcal/mol)**

OB(O)/N=C\C=C\CCl:

conformer: shape | relative energy (kcal/mol)
- 1: H10-O1-B2-O3 -4°; O1-B2-O3-H11 176°; O1-B2-N4-C5 73°; N4-C5-C6-C7 -180°; C6-C7-C8-Cl9 121° | 0.00
- 2: H10-O1-B2-O3 -176°; O1-B2-O3-H11 4°; O1-B2-N4-C5 114°; N4-C5-C6-C7 -176°; C6-C7-C8-Cl9 121° | 0.17
- 3: H10-O1-B2-O3 178°; O1-B2-O3-H11 -177°; O1-B2-N4-C5 -92°; N4-C5-C6-C7 -180°; C6-C7-C8-Cl9 119° | 1.15

OB(O)/N=C/C=C/Cl:

- 1: H9-O1-B2-O3 0°; O1-B2-O3-H10 178°; O1-B2-N4-C5 18°; N4-C5-C6-C7 180° | 0.00
- 2: H9-O1-B2-O3 -179°; O1-B2-O3-H10 0°; O1-B2-N4-C5 164°; N4-C5-C6-C7 1° | 1.88
- 3: H9-O1-B2-O3 2°; O1-B2-O3-H10 -2°; O1-B2-N4-C5 -91°; N4-C5-C6-C7 -179° | 4.10
- 4: H9-O1-B2-O3 2°; O1-B2-O3-H10 -2°; O1-B2-N4-C5 -91°; N4-C5-C6-C7 -1° | 5.93

OB(O)/N=C/C=C/OC(F)(F)F:

- 1: H13-O1-B2-O3 0°; O1-B2-O3-H14 179°; O1-B2-N4-C5 8°; N4-C5-C6-C7 180°; C6-C7-O8-C9 -179° | 0.00
- 2: H13-O1-B2-O3 2°; O1-B2-O3-H14 -2°; O1-B2-N4-C5 -92°; N4-C5-C6-C7 180°; C6-C7-O8-C9 -178° | 4.19
- 3: H13-O1-B2-O3 2°; O1-B2-O3-H14 -2°; O1-B2-N4-C5 -95°; N4-C5-C6-C7 -2°; C6-C7-O8-C9 178° | 5.77

OB(O)/N=C/C=C\OC(F)(F)F:

- 1: H13-O1-B2-O3 1°; O1-B2-O3-H14 -177°; O1-B2-N4-C5 -36°; N4-C5-C6-C7 179°; C6-C7-O8-C9 178° | 0.00
- 2: H13-O1-B2-O3 -178°; O1-B2-O3-H14 0°; O1-B2-N4-C5 165°; N4-C5-C6-C7 -179°; C6-C7-O8-C9 -179° | 0.10
- 3: H13-O1-B2-O3 -178°; O1-B2-O3-H14 178°; O1-B2-N4-C5 91°; N4-C5-C6-C7 -180°; C6-C7-O8-C9 178° | 1.40
- 4: H13-O1-B2-O3 -178°; O1-B2-O3-H14 0°; O1-B2-N4-C5 154°; N4-C5-C6-C7 8°; C6-C7-O8-C9 178° | 3.70